## Geometry and vibrations, calculated (gas phase, Å, at the energy minimum)

### C[S@@](=O)CC[C@H](Br)C1CCC1, C8H15BrOS

Vibrational wavenumbers, cm⁻¹: 25, 48, 79, 82, 111, 124, 165, 177, 219, 276, 291, 311, 333, 364, 418, 521, 616, 641, 684, 708, 776, 789, 810, 910, 934, 940, 950, 963, 985, 991, 1030, 1069, 1091, 1106, 1115, 1152, 1170, 1206, 1218, 1234, 1259, 1261, 1266, 1281, 1288, 1311, 1326, 1337, 1382, 1410, 1452, 1462, 1480, 1482, 1488, 1491, 1517, 3030, 3048, 3052, 3053, 3055, 3062, 3072, 3078, 3094, 3115, 3120, 3127, 3139, 3153, 3162
Zero-point energy: 5.981 eV
Entropy at 298.15 K (vibrations below 60 cm^-1 counted as 60): 488.0 J/(mol K)
Rotational constants (GHz): 0.878, 0.373, 0.280

26
C8H15BrOS
C 0.3652 0.2628 0.9199
H -0.6584 -1.6029 1.1161
H -0.1986 0.3839 -1.1199
C 0.6970 0.1152 -0.5508
H -3.5866 0.1923 2.5518
Br 1.9066 -0.2833 2.0169
H 2.8142 0.6538 -0.6861
H 1.4169 -1.1011 -2.9439
H 3.1794 -0.7763 -2.7994
C -0.8322 -0.5475 1.3349
C -2.8192 -0.4634 2.1490
H -1.1122 -1.1029 3.5099
H 2.3292 -0.4802 -4.3383
C 1.8346 1.0104 -1.0050
H 0.2218 1.3110 1.1823
C -1.4019 -0.3748 2.7572
H -3.1873 -1.4878 2.1539
H 0.9194 -0.9327 -0.7550
C 2.2411 -0.4642 -3.2553
H -1.1921 0.6281 3.1319
O 0.4917 1.5077 -3.2356
C -2.2079 -0.0966 0.7795
S 1.8854 1.2382 -2.8008
H -2.5865 -0.5949 -0.1096
H 1.7022 2.0233 -0.6197
H -2.2217 0.9821 0.6161

### C[S@@](=O)CC[C@H](Br)CCl, C5H10BrClOS

Vibrational wavenumbers, cm⁻¹: 31, 47, 83, 116, 125, 156, 207, 215, 249, 288, 319, 368, 416, 448, 627, 701, 727, 755, 785, 876, 948, 951, 999, 1048, 1076, 1102, 1125, 1146, 1180, 1238, 1256, 1303, 1332, 1334, 1353, 1408, 1450, 1459, 1475, 1489, 1492, 3036, 3043, 3044, 3090, 3100, 3109, 3116, 3149, 3161, 3173
Zero-point energy: 4.012 eV
Entropy at 298.15 K (vibrations below 60 cm^-1 counted as 60): 460.4 J/(mol K)
Rotational constants (GHz): 0.876, 0.424, 0.309

19
C5H10BrClOS
C -0.3465 -0.6066 0.2794
H -1.3756 -0.8337 -0.0107
O 1.0321 -0.8412 -2.4965
H -0.8378 0.5011 2.0775
Cl -2.6603 -1.7335 2.2320
H 0.9743 1.7326 -3.8549
C -0.3344 -0.4170 1.7831
S 0.0724 0.2623 -2.2544
H 0.2690 -1.4680 0.0146
H -0.4903 1.4850 -0.2954
C 0.8789 1.7791 -2.7735
H 1.8630 1.8262 -2.3115
Br 1.5049 -0.2025 2.4248
H -0.7864 -1.4606 3.6160
H 1.1769 0.8475 -0.2399
C 0.1399 0.6126 -0.4828
H -0.4407 -2.5236 2.2347
H 0.2661 2.6328 -2.4891
C -0.9055 -1.5924 2.5466

### C[S@@](=O)CC[C@@H](Br)CN, C5H12BrNOS

Vibrational wavenumbers, cm⁻¹: 40, 87, 100, 158, 164, 200, 214, 247, 290, 321, 335, 339, 350, 480, 514, 660, 666, 695, 816, 879, 894, 934, 954, 974, 994, 1053, 1085, 1094, 1138, 1172, 1188, 1227, 1257, 1315, 1331, 1336, 1375, 1387, 1422, 1454, 1463, 1475, 1484, 1508, 1676, 3006, 3042, 3047, 3066, 3100, 3103, 3120, 3128, 3153, 3160, 3486, 3598
Zero-point energy: 4.758 eV
Entropy at 298.15 K (vibrations below 60 cm^-1 counted as 60): 444.2 J/(mol K)
Rotational constants (GHz): 1.606, 0.489, 0.411

21
C5H12BrNOS
H -1.4233 -2.7221 -2.2667
H -0.1678 -2.5252 -1.0199
H 0.1178 -0.9504 0.5434
H -1.6897 0.2388 1.2666
H 1.2964 -0.0138 -1.9883
H 0.0774 2.3187 2.2589
O -1.9860 -0.3826 -0.7128
C -0.1655 1.5729 1.5041
C 1.0964 0.7790 1.2002
H 0.3967 1.2891 -1.2366
H 1.8215 -0.9090 0.1009
C -0.5314 -2.1703 -1.9816
H 0.2305 -2.2658 -2.7533
H -1.8270 1.1541 2.6134
C 0.5427 0.2093 -1.2333
C 0.9149 -0.3095 0.1569
N -1.1698 0.6581 2.0300
Br 2.5069 2.0228 0.6367
H -0.4865 2.1150 0.6080
S -1.0245 -0.4502 -1.8478
H 1.4702 0.3409 2.1211

### C[S@@](=O)CC[C@@H](Br)c1ccc([N+](=O)[O-])cc1, C10H12BrNO3S

Vibrational wavenumbers, cm⁻¹: 28, 32, 42, 54, 72, 101, 129, 139, 157, 204, 240, 270, 286, 306, 315, 348, 365, 417, 444, 500, 521, 533, 618, 631, 648, 691, 698, 719, 771, 796, 841, 854, 871, 882, 944, 947, 962, 990, 1002, 1018, 1035, 1093, 1096, 1123, 1133, 1177, 1191, 1201, 1221, 1254, 1310, 1331, 1340, 1347, 1366, 1385, 1391, 1448, 1454, 1456, 1472, 1498, 1534, 1585, 1648, 1654, 3045, 3047, 3052, 3099, 3110, 3154, 3160, 3160, 3189, 3204, 3235, 3235
Zero-point energy: 5.754 eV
Entropy at 298.15 K (vibrations below 60 cm^-1 counted as 60): 549.0 J/(mol K)
Rotational constants (GHz): 0.458, 0.216, 0.162

28
C10H12BrNO3S
C 1.4577 0.1060 0.7900
C -0.8496 1.4035 -3.8786
C -1.6044 0.7856 -0.8395
O 3.1959 -2.7387 3.1708
H -2.3911 0.3369 -0.2293
C 2.0888 -0.8576 1.5687
C 0.1076 0.3962 0.9817
S 0.1601 0.2019 -3.0085
H -0.5255 -1.0677 -1.1795
H -1.7561 0.9269 -4.2482
C 0.0004 -1.2564 2.7428
N 2.0043 -2.5415 3.3561
C -0.5574 1.4006 0.0858
C -0.6135 -0.2908 1.9613
O 1.2329 0.9766 -2.3294
C 1.3461 -1.5213 2.5299
H -0.5357 -1.7944 3.5082
H -2.0761 1.5780 -1.4186
H -1.6546 -0.0507 2.1299
O 1.3188 -3.1328 4.1777
Br -1.4526 2.7808 1.1575
H -0.2480 1.7550 -4.7127
H -1.8501 -0.7921 -2.3083
H -1.0786 2.2359 -3.2174
H 2.0051 0.6197 0.0124
C -1.0469 -0.3011 -1.7548
H 3.1325 -1.0958 1.4384
H 0.1901 1.9373 -0.4864

### C[S@@](=O)CC[C@H](Br)c1ccc([N+](=O)[O-])cc1, C10H12BrNO3S

Vibrational wavenumbers, cm⁻¹: 29, 31, 48, 56, 73, 93, 132, 150, 155, 205, 213, 233, 276, 307, 320, 362, 372, 417, 434, 462, 520, 533, 621, 640, 664, 694, 703, 720, 772, 797, 850, 855, 872, 882, 945, 953, 972, 989, 1001, 1013, 1035, 1093, 1100, 1123, 1133, 1168, 1194, 1201, 1220, 1255, 1301, 1330, 1339, 1347, 1368, 1386, 1391, 1443, 1455, 1456, 1474, 1485, 1534, 1585, 1648, 1655, 3039, 3044, 3049, 3096, 3106, 3150, 3155, 3160, 3190, 3202, 3235, 3236
Zero-point energy: 5.749 eV
Entropy at 298.15 K (vibrations below 60 cm^-1 counted as 60): 551.1 J/(mol K)
Rotational constants (GHz): 0.396, 0.233, 0.162

28
C10H12BrNO3S
H -0.4868 -2.8100 1.2385
H -1.3608 1.5011 1.9965
O -1.5732 3.2124 -3.3762
C 0.2564 1.0652 0.6487
H -2.7209 2.6743 0.2742
O -3.1461 3.5094 -1.9170
H -0.3736 -1.4679 0.0751
H 1.0234 -1.5148 2.8149
C 0.7402 1.2129 -0.6505
S 1.6543 -2.6921 0.2608
C -1.7555 2.2571 0.0365
H 2.0555 0.0961 1.2460
C 0.3974 -1.0226 2.0692
H 0.3548 -2.9318 -1.7150
N -2.0491 3.0911 -2.2572
C -0.9931 1.5922 0.9835
H -0.5525 -0.7894 2.5528
C -1.2464 2.3887 -1.2481
O 2.4177 -1.5945 -0.3900
H 1.6950 0.7788 -0.9128
C -0.0104 1.8817 -1.6107
Br 1.3713 1.3515 3.2595
C 1.0644 0.2831 1.6433
H 0.2028 -4.3644 -0.6391
C 0.8810 -3.6250 -1.0613
C 0.1273 -1.9719 0.9041
H 1.6805 -4.1204 -1.6054
H 0.3461 2.0094 -2.6204

### C[S@@](=O)CC[C@@H](Br)c1cccs1, C8H11BrOS2

Vibrational wavenumbers, cm⁻¹: 28, 38, 42, 84, 107, 140, 172, 202, 255, 272, 280, 313, 346, 408, 498, 525, 577, 590, 634, 643, 696, 713, 733, 761, 831, 860, 871, 922, 936, 946, 960, 1005, 1062, 1089, 1097, 1101, 1163, 1183, 1221, 1238, 1274, 1320, 1338, 1357, 1369, 1413, 1446, 1455, 1471, 1478, 1496, 1575, 3045, 3046, 3052, 3099, 3110, 3153, 3157, 3159, 3214, 3227, 3254
Zero-point energy: 4.777 eV
Entropy at 298.15 K (vibrations below 60 cm^-1 counted as 60): 491.0 J/(mol K)
Rotational constants (GHz): 0.602, 0.417, 0.286

23
C8H11BrOS2
C 0.0498 -1.5074 -1.7289
H -0.8257 0.9072 -1.0968
O -2.2855 -0.1476 0.3250
C 0.7869 -0.4070 -1.3865
H 0.1628 2.2164 0.7570
H -1.0299 -1.4948 -1.7444
C 0.5779 1.2391 0.5143
H 0.4712 0.3798 2.5057
C 0.1020 0.1750 1.4985
H 1.6619 1.3253 0.6148
C 0.2466 0.9006 -0.9372
S 2.4740 -0.7577 -1.4042
C 0.8570 -2.6437 -2.0116
C 2.1892 -2.3812 -1.8714
H -1.5383 1.7994 3.2012
H 3.0199 -3.0461 -2.0360
C -2.0869 1.6003 2.2821
S -1.6866 -0.0435 1.6818
H 0.4685 -3.6056 -2.3075
H -1.8582 2.3371 1.5158
H -3.1556 1.5978 2.4800
H 0.4642 -0.8113 1.2042
Br 0.9348 2.3681 -2.0558